Isomers of C5H12BNO2 (calculated, isolated molecules, 298.15 K, from a machine-learned potential, ±0.19 kcal/mol)

isomer	ΔH relative to the lowest isomer listed (kcal/mol)
CN(C)[C@@H]1C[C@@H]1B(O)O	0.0
CN(C)[C@@H]1C[C@H]1B(O)O	4.6